# Bond dissociation enthalpies (computed, gas phase, 298.15 K, some bonds left out, machine-learned potential, ±2 kJ/mol)

## CSC(C=O)NC(=O)c1ccccc1

| bond | radicals formed | bond dissociation enthalpy (kJ/mol) |
| --- | --- | --- |
| C-S | C[S] + O=C[CH]NC(=O)c1ccccc1 | 223.6 |
| C-C | CS[CH]NC(=O)c1ccccc1 + formyl radical, [CH]=O | 315.4 |
| C-S | methyl radical, [CH3] + O=CC([S])NC(=O)c1ccccc1 | 315.8 |
| C-N | CS[CH]C=O + [NH]C(=O)c1ccccc1 | 329.8 |
| C-H | CS[C](C=O)NC(=O)c1ccccc1 + hydrogen atom, [H] | 350.5 |
| C-H | CSC([C]=O)NC(=O)c1ccccc1 + hydrogen atom, [H] | 389.0 |
| C-H | [CH2]SC(C=O)NC(=O)c1ccccc1 + hydrogen atom, [H] | 398.1 |
| C-N | CSC([NH])C=O + O=[C]c1ccccc1 | 403.6 |
| C-C | CSC(C=O)N[C]=O + phenyl radical, [c]1ccccc1 | 428.4 |
| N-H | CSC(C=O)[N]C(=O)c1ccccc1 + hydrogen atom, [H] | 454.6 |
| C-H | CSC(C=O)NC(=O)c1[c]cccc1 + hydrogen atom, [H] | 464.6 |
| C-H | CSC(C=O)NC(=O)c1cc[c]cc1 + hydrogen atom, [H] | 472.5 |
| C-H | CSC(C=O)NC(=O)c1c[c]ccc1 + hydrogen atom, [H] | 472.6 |

## N#Cc1ccc(C2NC(=O)C2CN)cc1

| bond | radicals formed | bond dissociation enthalpy (kJ/mol) |
| --- | --- | --- |
| C-H | N#Cc1ccc([C]2NC(=O)C2CN)cc1 + hydrogen atom, [H] | 358.8 |
| C-C | N#Cc1ccc(C2[CH]C(=O)N2)cc1 + [CH2]N | 360.6 |
| C-N | [CH2]C1C(=O)NC1c1ccc(C#N)cc1 + amino radical, [NH2] | 364.9 |
| C-H | N#Cc1ccc(C2NC(=O)C2[CH]N)cc1 + hydrogen atom, [H] | 386.0 |
| C-H | N#Cc1ccc(C2NC(=O)[C]2CN)cc1 + hydrogen atom, [H] | 416.8 |
| N-H | N#Cc1ccc(C2NC(=O)C2C[NH])cc1 + hydrogen atom, [H] | 423.9 |
| C-C | N#Cc1cc[c]cc1 + NCC1[CH]NC1=O | 435.4 |
| N-H | N#Cc1ccc(C2[N]C(=O)C2CN)cc1 + hydrogen atom, [H] | 454.2 |
| C-H | N#Cc1c[c]c(C2NC(=O)C2CN)cc1 + hydrogen atom, [H] | 477.3 |
| C-H | N#Cc1[c]cc(C2NC(=O)C2CN)cc1 + hydrogen atom, [H] | 478.6 |
| C-C | [C]#N + NCC1C(=O)NC1c1cc[c]cc1 | 560.3 |

## CC(=O)OC(C)OO

| bond | radicals formed | bond dissociation enthalpy (kJ/mol) |
| --- | --- | --- |
| O-O | CC(=O)OC(C)[O] + hydroxyl radical, [OH] | 188.1 |
| C-O | C[CH]OC(C)=O + [O]O | 315.7 |
| O-H | CC(=O)OC(C)O[O] + hydrogen atom, [H] | 376.9 |
| C-C | methyl radical, [CH3] + CC(OO)O[C]=O | 394.5 |
| C-O | acetyl radical, C[C]=O + CC([O])OO | 411.9 |
| C-H | [CH2]C(=O)OC(C)OO + hydrogen atom, [H] | 412.8 |
| C-H | [CH2]C(OO)OC(C)=O + hydrogen atom, [H] | 435.7 |

## CC(C)C(C)(C)CF

| bond | radicals formed | bond dissociation enthalpy (kJ/mol) |
| --- | --- | --- |
| C-C | isopropyl radical, C[CH]C + C[C](C)CF | 344.1 |
| C-C | C[C](CF)C(C)C + methyl radical, [CH3] | 358.1 |
| C-C | methyl radical, [CH3] + C[CH]C(C)(C)CF | 359.9 |
| C-C | C[C](C)C(C)C + [CH2]F | 367.0 |
| C-H | C[C](C)C(C)(C)CF + hydrogen atom, [H] | 401.5 |
| C-H | CC(C)C(C)(C)[CH]F + hydrogen atom, [H] | 415.3 |
| C-H | [CH2]C(C)C(C)(C)CF + hydrogen atom, [H] | 420.5 |
| C-H | [CH2]C(C)(CF)C(C)C + hydrogen atom, [H] | 422.9 |
| C-F | [CH2]C(C)(C)C(C)C + fluorine atom, [F] | 471.9 |